Calculated conformers (isolated molecules, atoms numbered as in the SMILES, hydrogens last, from a machine-learned potential, ±0.1 kcal/mol)

OCc1cnc(S)cn1:

conformer: shape | relative energy (kcal/mol)
1: H10-O1-C2-C3 -1°; O1-C2-C3-C4 -179°; N5-C6-S7-H14 -1°; hydrogen bond O1-H···N9 2.01 Å | 0.00
2: H10-O1-C2-C3 6°; O1-C2-C3-C4 175°; N5-C6-S7-H14 180°; hydrogen bond O1-H···N9 2.01 Å | 0.64
3: H10-O1-C2-C3 180°; O1-C2-C3-C4 0°; N5-C6-S7-H14 -1° | 1.10

Oc1cnc(-c2ccccc2)cn1:

1: H14-O1-C2-C3 -180°; N4-C5-C6-C7 -153° | 0.00
2: H14-O1-C2-C3 0°; N4-C5-C6-C7 27° | 4.37

Oc1cnc(Br)cn1:

conformer: shape; relative energy (kcal/mol)
1: H9-O1-C2-C3 -180°; 0.00
2: H9-O1-C2-C3 0°; 4.32